Vibrations (calculated, isolated molecules, harmonic):

**NC(=O)c1c(CO)ccnc1C#C[C@H]1COCC[C@H]2CCN[C@@H]21, C17H21N3O3**

Frequencies (harmonic, cm-1): 16, 25, 47, 59, 67, 80, 97, 118, 136, 150, 162, 178, 193, 247, 254, 280, 293, 299, 324, 339, 354, 359, 421, 453, 460, 470, 490, 529, 540, 555, 569, 579, 593, 608, 616, 649, 663, 693, 706, 753, 791, 813, 826, 834, 858, 868, 897, 923, 936, 945, 960, 976, 986, 995, 1024, 1040, 1068, 1075, 1080, 1088, 1093, 1097, 1114, 1130, 1153, 1160, 1167, 1182, 1204, 1207, 1234, 1264, 1269, 1278, 1279, 1292, 1307, 1311, 1324, 1331, 1338, 1342, 1364, 1370, 1389, 1391, 1401, 1407, 1408, 1423, 1438, 1458, 1475, 1479, 1492, 1500, 1506, 1513, 1514, 1521, 1603, 1611, 1620, 1719, 2298, 2984, 3004, 3007, 3018, 3029, 3033, 3037, 3052, 3064, 3077, 3087, 3098, 3102, 3118, 3119, 3175, 3199, 3460, 3552, 3685, 3710
Zero-point energy: 969 kJ/mol
Entropy at 298.15 K (vibrations below 60 cm^-1 counted as 60): 624.0 J/(mol K)
Rotational constants (GHz): 0.548, 0.126, 0.105

**NC(=O)c1c(CO)ccnc1C#C[C@H]1COCC[C@@H]2CCN[C@@H]21, C17H21N3O3**

Frequencies (harmonic, cm-1): 16, 27, 46, 62, 69, 81, 111, 131, 134, 158, 177, 195, 225, 245, 257, 294, 299, 310, 323, 350, 361, 388, 412, 423, 456, 478, 496, 517, 543, 551, 563, 571, 600, 605, 620, 648, 663, 682, 706, 756, 789, 818, 835, 862, 867, 879, 886, 915, 945, 952, 982, 985, 995, 998, 1013, 1030, 1040, 1072, 1080, 1083, 1090, 1097, 1114, 1119, 1147, 1165, 1176, 1196, 1200, 1207, 1236, 1242, 1269, 1272, 1279, 1289, 1298, 1323, 1328, 1339, 1341, 1350, 1364, 1372, 1388, 1389, 1402, 1406, 1414, 1425, 1438, 1459, 1467, 1478, 1494, 1497, 1498, 1506, 1511, 1514, 1604, 1613, 1620, 1718, 2300, 2981, 2992, 3016, 3022, 3030, 3030, 3038, 3043, 3050, 3068, 3101, 3104, 3105, 3117, 3119, 3175, 3198, 3448, 3544, 3681, 3705
Zero-point energy: 970 kJ/mol
Entropy at 298.15 K (vibrations below 60 cm^-1 counted as 60): 617.4 J/(mol K)
Rotational constants (GHz): 0.536, 0.124, 0.109

**CC(=O)NC[Si](C)(C)[C@]1([Si](C)(C)C)[C@@H](N)CCC[C@@H]1Cl, C14H31ClN2OSi2**

Frequencies (harmonic, cm-1): 39, 49, 57, 65, 77, 81, 88, 108, 122, 130, 144, 155, 166, 170, 180, 198, 206, 210, 214, 224, 227, 229, 233, 241, 246, 248, 259, 270, 292, 303, 309, 325, 356, 369, 391, 423, 451, 470, 479, 540, 614, 621, 631, 644, 655, 684, 690, 694, 697, 702, 734, 746, 760, 766, 775, 794, 823, 830, 848, 858, 860, 866, 874, 877, 904, 924, 933, 938, 996, 1007, 1021, 1038, 1060, 1084, 1109, 1112, 1140, 1184, 1203, 1245, 1266, 1276, 1278, 1281, 1284, 1286, 1287, 1292, 1296, 1311, 1332, 1355, 1372, 1379, 1393, 1406, 1416, 1446, 1455, 1461, 1467, 1468, 1472, 1474, 1478, 1479, 1480, 1482, 1492, 1494, 1495, 1500, 1509, 1561, 1656, 1726, 3020, 3025, 3027, 3032, 3032, 3034, 3037, 3039, 3048, 3054, 3055, 3060, 3081, 3101, 3103, 3111, 3111, 3114, 3114, 3126, 3130, 3131, 3136, 3138, 3138, 3145, 3146, 3177, 3489, 3571, 3660
Zero-point energy: 1152 kJ/mol
Entropy at 298.15 K (vibrations below 60 cm^-1 counted as 60): 727.9 J/(mol K)
Rotational constants (GHz): 0.372, 0.205, 0.187

**CC(C)CC(C)(C)c1ncsc1NC(=O)c1cn[nH]c1F, C14H19FN4OS**

Frequencies (harmonic, cm-1): 19, 26, 50, 59, 65, 75, 98, 134, 154, 169, 189, 196, 229, 240, 254, 271, 288, 295, 305, 311, 315, 339, 353, 361, 387, 411, 429, 477, 489, 493, 523, 546, 564, 568, 644, 656, 673, 695, 718, 747, 767, 800, 813, 830, 872, 882, 892, 909, 933, 937, 946, 961, 978, 1000, 1009, 1035, 1094, 1098, 1131, 1142, 1189, 1205, 1209, 1213, 1227, 1249, 1274, 1297, 1311, 1319, 1324, 1374, 1384, 1392, 1400, 1403, 1406, 1423, 1429, 1452, 1466, 1484, 1487, 1494, 1498, 1502, 1508, 1510, 1515, 1523, 1526, 1570, 1601, 1646, 1736, 2995, 3022, 3023, 3026, 3028, 3041, 3045, 3093, 3098, 3100, 3107, 3113, 3120, 3124, 3158, 3221, 3271, 3628, 3678
Zero-point energy: 851 kJ/mol
Entropy at 298.15 K (vibrations below 60 cm^-1 counted as 60): 623.8 J/(mol K)
Rotational constants (GHz): 0.412, 0.212, 0.169

**C[C@H](Br)[N+](=O)[O-], C2H4BrNO2**

Frequencies (harmonic, cm-1): 31, 178, 252, 270, 298, 460, 635, 674, 766, 889, 1009, 1090, 1138, 1258, 1327, 1385, 1421, 1489, 1497, 1625, 3056, 3140, 3164, 3181
Zero-point energy: 181 kJ/mol
Entropy at 298.15 K (vibrations below 60 cm^-1 counted as 60): 346.6 J/(mol K)
Rotational constants (GHz): 3.870, 1.549, 1.344